**Effects of one substituent, computed (isolated molecules, 298.15 K, from a machine-learned potential, ±2 kJ/mol)**

Bond dissociation enthalpy:

substituent: molecule; product; bond dissociation enthalpy (kJ/mol)
tert-butyl: CC(=O)NN1CCC(C(C)(C)C)CC1; CC(=O)NN1C[CH]C(C(C)(C)C)CC1 + [H]; 417
isopropyl: CC(=O)NN1CCC(C(C)C)CC1; CC(=O)NN1C[CH]C(C(C)C)CC1 + [H]; 419
H: CC(=O)NN1CCCCC1; CC(=O)NN1C[CH]CCC1 + [H]; 419
acetoxy: CC(=O)NN1CCC(OC(C)=O)CC1; CC(=O)NN1C[CH]C(OC(C)=O)CC1 + [H]; 420
methyl: CC(=O)NN1CCC(C)CC1; CC(=O)NN1C[CH]C(C)CC1 + [H]; 421
cyclopropyl: CC(=O)NN1CCC(C2CC2)CC1; CC(=O)NN1C[CH]C(C2CC2)CC1 + [H]; 421
vinyl: C=CC1CCN(NC(C)=O)CC1; C=CC1[CH]CN(NC(C)=O)CC1 + [H]; 421
methoxycarbonyl: COC(=O)C1CCN(NC(C)=O)CC1; COC(=O)C1[CH]CN(NC(C)=O)CC1 + [H]; 423
carboxy: CC(=O)NN1CCC(C(=O)O)CC1; CC(=O)NN1C[CH]C(C(=O)O)CC1 + [H]; 423
amino: CC(=O)NN1CCC(N)CC1; CC(=O)NN1C[CH]C(N)CC1 + [H]; 423
chloro: CC(=O)NN1CCC(Cl)CC1; CC(=O)NN1C[CH]C(Cl)CC1 + [H]; 426
hydroxy: CC(=O)NN1CCC(O)CC1; CC(=O)NN1C[CH]C(O)CC1 + [H]; 427

substituent: molecule; product; bond dissociation enthalpy (kJ/mol)
dimethylamino: CN(C)c1ccc(Cl)cc1; CN(C)c1c[c]c(Cl)cc1 + [H]; 477
tert-butyl: CC(C)(C)c1ccc(Cl)cc1; CC(C)(C)c1c[c]c(Cl)cc1 + [H]; 477
methoxy: COc1ccc(Cl)cc1; COc1c[c]c(Cl)cc1 + [H]; 478
amino: Nc1ccc(Cl)cc1; Nc1c[c]c(Cl)cc1 + [H]; 478
methylthio: CSc1ccc(Cl)cc1; CSc1c[c]c(Cl)cc1 + [H]; 478
benzyl: Clc1ccc(Cc2ccccc2)cc1; Clc1[c]cc(Cc2ccccc2)cc1 + [H]; 478
aminomethyl: NCc1ccc(Cl)cc1; NCc1c[c]c(Cl)cc1 + [H]; 478
phenyl: Clc1ccc(-c2ccccc2)cc1; Clc1[c]cc(-c2ccccc2)cc1 + [H]; 479
mercapto: Sc1ccc(Cl)cc1; Sc1c[c]c(Cl)cc1 + [H]; 479
oxiranyl: Clc1ccc(C2CO2)cc1; Clc1[c]cc(C2CO2)cc1 + [H]; 479
hydroxy: Oc1ccc(Cl)cc1; Oc1c[c]c(Cl)cc1 + [H]; 479
bromo: Clc1ccc(Br)cc1; Clc1[c]cc(Br)cc1 + [H]; 479

Proton affinity:

substituent: molecule; product; proton affinity (kJ/mol)
nitro: O=C(NC(Cl)[N+](=O)[O-])c1ccccc1; O=[N+]([O-])C(Cl)NC(=[OH+])c1ccccc1; 843
fluoro: O=C(NC(F)Cl)c1ccccc1; [OH+]=C(NC(F)Cl)c1ccccc1; 856
methylsulfonyl: CS(=O)(=O)C(Cl)NC(=O)c1ccccc1; CS(=O)(=O)C(Cl)NC(=[OH+])c1ccccc1; 871
hydroxy: O=C(NC(O)Cl)c1ccccc1; OC(Cl)NC(=[OH+])c1ccccc1; 872
ethyl: CCC(Cl)NC(=O)c1ccccc1; CCC(Cl)NC(=[OH+])c1ccccc1; 893
cyclopropyl: O=C(NC(Cl)C1CC1)c1ccccc1; [OH+]=C(NC(Cl)C1CC1)c1ccccc1; 897
phenyl: O=C(NC(Cl)c1ccccc1)c1ccccc1; [OH+]=C(NC(Cl)c1ccccc1)c1ccccc1; 898
hydroxymethyl: O=C(NC(Cl)CO)c1ccccc1; OCC(Cl)NC(=[OH+])c1ccccc1; 900
benzyl: O=C(NC(Cl)Cc1ccccc1)c1ccccc1; [OH+]=C(NC(Cl)Cc1ccccc1)c1ccccc1; 902
carbamoyl: NC(=O)C(Cl)NC(=O)c1ccccc1; NC(=O)C(Cl)NC(=[OH+])c1ccccc1; 911
acetamido: CC(=O)NC(Cl)NC(=O)c1ccccc1; CC(=O)NC(Cl)NC(=[OH+])c1ccccc1; 928
dimethylamino: CN(C)C(Cl)NC(=O)c1ccccc1; CN(C)C(Cl)NC(=[OH+])c1ccccc1; 930